Molecules relaxed and distorted: calculated positions (pm); atoms in the order of the SMILES, hydrogens last

# CC(=O)N(C)[C@H]1CN[C@@H]2OOC[C@H]12

1886 zJ higher:
C1: at (308.5, -22.8, 11.6)
C2: at (219.4, -123.7, -53.8)
O3: at (223.0, -239.4, -104.1)
N4: at (57.0, -86.3, -83.5)
C5: at (-8.2, -186.7, -148.8)
C6: at (-4.8, 30.4, -46.8)
C7: at (-91.5, 111.2, -108.1)
N8: at (-215.2, 50.7, -95.6)
C9: at (-229.6, 58.7, 44.3)
O10: at (-253.8, 169.4, 150.1)
O11: at (-97.6, 225.5, 184.5)
C12: at (-51.6, 93.3, 215.2)
C13: at (-75.7, 2.0, 99.8)
H14: at (389.5, -52.5, -4.7)
H15: at (277.3, 9.6, 99.1)
H16: at (272.9, 51.7, -67.4)
H17: at (-26.1, -276.5, -59.7)
H18: at (22.0, -240.9, -216.0)
H19: at (-122.2, -129.9, -145.6)
H20: at (96.3, 105.2, 13.7)
H21: at (-59.7, 95.5, -209.9)
H22: at (-55.7, 213.1, -92.5)
H23: at (-274.6, 126.8, -91.2)
H24: at (-296.6, -18.2, 97.6)
H25: at (-84.1, 75.6, 316.3)
H26: at (63.0, 120.8, 220.5)
H27: at (-64.6, -104.7, 129.6)

Relaxed:
C1: at (299.1, -24.8, -3.9)
C2: at (203.3, -125.4, -64.1)
O3: at (242.4, -235.5, -99.8)
N4: at (72.4, -89.5, -79.2)
C5: at (-16.4, -191.7, -132.9)
C6: at (15.0, 31.1, -22.9)
C7: at (-78.0, 106.0, -119.5)
N8: at (-211.3, 61.5, -80.2)
C9: at (-215.1, 46.1, 61.8)
O10: at (-242.7, 166.0, 137.2)
O11: at (-111.4, 220.3, 172.0)
C12: at (-44.8, 102.7, 214.7)
C13: at (-72.5, 4.6, 102.3)
H14: at (398.0, -69.3, -7.4)
H15: at (274.0, -2.8, 99.8)
H16: at (299.9, 68.9, -59.4)
H17: at (-28.8, -274.1, -62.5)
H18: at (26.3, -232.7, -224.1)
H19: at (-113.1, -146.8, -153.5)
H20: at (97.3, 96.4, 4.1)
H21: at (-57.3, 79.7, -223.1)
H22: at (-64.0, 213.7, -106.7)
H23: at (-286.4, 119.5, -114.6)
H24: at (-294.6, -21.9, 91.8)
H25: at (-85.9, 68.7, 310.1)
H26: at (60.3, 128.9, 225.8)
H27: at (-66.0, -99.3, 133.9)

# O=[N+]([O-])CC[C@H](Br)OC(F)(F)F

950 zJ higher:
O1: at (-347.3, 60.7, -85.4)
N2: at (-242.9, 39.9, -35.5)
O3: at (-211.3, 30.0, 86.0)
C4: at (-141.4, -26.3, -118.5)
C5: at (-26.7, -72.2, -53.4)
C6: at (63.5, 37.4, -5.8)
Br7: at (139.0, 161.1, -154.5)
O8: at (190.3, -56.3, 53.7)
C9: at (234.5, 7.9, 155.6)
F10: at (326.2, -82.1, 193.1)
F11: at (134.1, 15.8, 271.6)
F12: at (281.9, 108.2, 138.2)
H13: at (-182.2, -85.1, -203.2)
H14: at (-123.7, 67.0, -196.0)
H15: at (-71.9, -137.1, -7.2)
H16: at (34.1, -133.5, -147.1)
H17: at (11.2, 87.6, 74.5)

Relaxed:
O1: at (-353.3, 73.7, -89.5)
N2: at (-249.3, 33.9, -40.3)
O3: at (-222.5, 34.6, 78.9)
C4: at (-147.1, -19.4, -136.5)
C5: at (-25.0, -76.4, -68.5)
C6: at (64.9, 24.7, -0.7)
Br7: at (129.4, 156.5, -130.3)
O8: at (173.0, -47.7, 52.8)
C9: at (226.2, 0.3, 167.8)
F10: at (323.3, -81.0, 203.5)
F11: at (135.8, 5.0, 265.7)
F12: at (275.3, 123.0, 153.9)
H13: at (-199.7, -95.1, -194.0)
H14: at (-123.9, 63.9, -202.3)
H15: at (-54.9, -148.7, 7.4)
H16: at (34.0, -128.9, -143.6)
H17: at (13.7, 81.7, 75.9)